Reaction thermochemistry (calculated, isolated molecules, 298.15 K, ±0.6 kcal/mol)

{"reaction": "FC1CCN(Cl)C1 + chlorine, ClCl ⇌ FC1(Cl)CCN(Cl)C1 + hydrogen chloride, Cl", "type": "chlorination of a saturated carbon", "reaction_enthalpy_kcal_per_mol": -30.4}
{"reaction": "FC1CCN(Cl)C1 + chlorine, ClCl ⇌ FC1CN(Cl)CC1Cl + hydrogen chloride, Cl", "type": "chlorination of a saturated carbon", "reaction_enthalpy_kcal_per_mol": -27.7}
{"reaction": "FC1CCN(S)C1 + chlorine, ClCl ⇌ FC1(Cl)CCN(S)C1 + hydrogen chloride, Cl", "type": "chlorination of a saturated carbon", "reaction_enthalpy_kcal_per_mol": -30.5}
{"reaction": "FC1CCN(S)C1 + chlorine, ClCl ⇌ FC1CCN(S)C1Cl + hydrogen chloride, Cl", "type": "chlorination of a saturated carbon", "reaction_enthalpy_kcal_per_mol": -31.5}
{"reaction": "FC1CCNC1 + chlorine, ClCl ⇌ FC1CCNC1Cl + hydrogen chloride, Cl", "type": "chlorination of a saturated carbon", "reaction_enthalpy_kcal_per_mol": -35.7}
{"reaction": "FC1CCNC1 + chlorine, ClCl ⇌ FC1(Cl)CCNC1 + hydrogen chloride, Cl", "type": "chlorination of a saturated carbon", "reaction_enthalpy_kcal_per_mol": -32.4}
{"reaction": "FN1CCC(Br)C1 + chlorine, ClCl ⇌ FN1CCC(Br)C1Cl + hydrogen chloride, Cl", "type": "chlorination of a saturated carbon", "reaction_enthalpy_kcal_per_mol": -26.3}
{"reaction": "FN1CCC(Br)C1 + hydrogen chloride, Cl ⇌ FN1CCC(Cl)C1 + hydrogen bromide, Br", "type": "exchange of bromine for chlorine", "reaction_enthalpy_kcal_per_mol": 1.7}
{"reaction": "FN1CCC(Br)C1 ⇌ FN1C=CCC1 + hydrogen bromide, Br", "type": "loss of hydrogen bromide", "reaction_enthalpy_kcal_per_mol": 15.8}
{"reaction": "FN1CCC(Br)C1 ⇌ FN1CC=CC1 + hydrogen bromide, Br", "type": "loss of hydrogen bromide", "reaction_enthalpy_kcal_per_mol": 19.0}
{"reaction": "FN1CCC(C(F)(F)F)C1 + chlorine, ClCl ⇌ FN1CCC(Cl)(C(F)(F)F)C1 + hydrogen chloride, Cl", "type": "chlorination of a saturated carbon", "reaction_enthalpy_kcal_per_mol": -25.0}
{"reaction": "FN1CCC(C(F)(F)F)C1 + chlorine, ClCl ⇌ FN1CC(C(F)(F)F)CC1Cl + hydrogen chloride, Cl", "type": "chlorination of a saturated carbon", "reaction_enthalpy_kcal_per_mol": -28.2}
{"reaction": "FN1CCC(C(F)(F)F)C1 + methane, C ⇌ CC1CCN(F)C1 + fluoroform, FC(F)F", "type": "exchange of groups with methane", "reaction_enthalpy_kcal_per_mol": 9.8}
{"reaction": "FN1CCC(C2CC2)C1 + chlorine, ClCl ⇌ FN1CCC(C2CC2)C1Cl + hydrogen chloride, Cl", "type": "chlorination of a saturated carbon", "reaction_enthalpy_kcal_per_mol": -30.2}
{"reaction": "FN1CCC(C2CC2)C1 + hydrogen, [H][H] ⇌ CC(C)C1CCN(F)C1", "type": "opening of the three-membered ring with hydrogen", "reaction_enthalpy_kcal_per_mol": -37.6}
{"reaction": "FN1CCC(C2CC2)C1 + hydrogen, [H][H] ⇌ CCCC1CCN(F)C1", "type": "opening of the three-membered ring with hydrogen", "reaction_enthalpy_kcal_per_mol": -35.4}
{"reaction": "FN1CCC(C2CC2)C1 + chlorine, ClCl ⇌ FN1CC(Cl)C(C2CC2)C1 + hydrogen chloride, Cl", "type": "chlorination of a saturated carbon", "reaction_enthalpy_kcal_per_mol": -29.0}
{"reaction": "FN1CCC(S)C1 + chlorine, ClCl ⇌ FN1CCC(S)C1Cl + hydrogen chloride, Cl", "type": "chlorination of a saturated carbon", "reaction_enthalpy_kcal_per_mol": -29.4}
{"reaction": "FN1CCC(S)C1 + chlorine, ClCl ⇌ FN1CC(S)C(Cl)C1 + hydrogen chloride, Cl", "type": "chlorination of a saturated carbon", "reaction_enthalpy_kcal_per_mol": -28.9}
{"reaction": "FN1CCCC1 + chlorine, ClCl ⇌ FN1CCCC1Cl + hydrogen chloride, Cl", "type": "chlorination of a saturated carbon", "reaction_enthalpy_kcal_per_mol": -29.8}
{"reaction": "FN1CCCC1 + chlorine, ClCl ⇌ FN1CCC(Cl)C1 + hydrogen chloride, Cl", "type": "chlorination of a saturated carbon", "reaction_enthalpy_kcal_per_mol": -29.8}
{"reaction": "N#CC1CCN(C(=O)O)C1 + chlorine, ClCl ⇌ N#CC1CC(Cl)N(C(=O)O)C1 + hydrogen chloride, Cl", "type": "chlorination of a saturated carbon", "reaction_enthalpy_kcal_per_mol": -31.7}
{"reaction": "N#CC1CCN(C(=O)O)C1 + methanol, CO ⇌ COC(=O)N1CCC(C#N)C1 + water, O", "type": "esterification with methanol", "reaction_enthalpy_kcal_per_mol": -4.3}
{"reaction": "N#CC1CCN(C(=O)O)C1 + methylamine, CN ⇌ CNC(=O)N1CCC(C#N)C1 + water, O", "type": "condensation of the acid with methylamine", "reaction_enthalpy_kcal_per_mol": -4.0}
{"reaction": "N#CC1CCN(C(=O)O)C1 + methane, C ⇌ hydrogen cyanide, C#N + CC1CCN(C(=O)O)C1", "type": "exchange of groups with methane", "reaction_enthalpy_kcal_per_mol": 7.0}
{"reaction": "N#CC1CCN(C(F)(F)F)C1 + chlorine, ClCl ⇌ N#CC1CC(Cl)N(C(F)(F)F)C1 + hydrogen chloride, Cl", "type": "chlorination of a saturated carbon", "reaction_enthalpy_kcal_per_mol": -31.5}
{"reaction": "N#CC1CCN(C(F)(F)F)C1 + methane, C ⇌ hydrogen cyanide, C#N + CC1CCN(C(F)(F)F)C1", "type": "exchange of groups with methane", "reaction_enthalpy_kcal_per_mol": 7.3}
{"reaction": "N#CC1CCN(C(F)(F)F)C1 + chlorine, ClCl ⇌ N#CC1CN(C(F)(F)F)CC1Cl + hydrogen chloride, Cl", "type": "chlorination of a saturated carbon", "reaction_enthalpy_kcal_per_mol": -27.2}
{"reaction": "N#CC1CCN(C(F)(F)F)C1 + water, O ⇌ NC(=O)C1CCN(C(F)(F)F)C1", "type": "addition of water to the C≡N bond", "reaction_enthalpy_kcal_per_mol": -19.6}
{"reaction": "N#CC1CCN(C(N)=O)C1 + methane, C ⇌ hydrogen cyanide, C#N + CC1CCN(C(N)=O)C1", "type": "exchange of groups with methane", "reaction_enthalpy_kcal_per_mol": 7.5}
{"reaction": "N#CC1CCN(C(N)=O)C1 + chlorine, ClCl ⇌ N#CC1CN(C(N)=O)CC1Cl + hydrogen chloride, Cl", "type": "chlorination of a saturated carbon", "reaction_enthalpy_kcal_per_mol": -28.1}
{"reaction": "N#CC1CCN(C(N)=O)C1 + chlorine, ClCl ⇌ N#CC1CC(Cl)N(C(N)=O)C1 + hydrogen chloride, Cl", "type": "chlorination of a saturated carbon", "reaction_enthalpy_kcal_per_mol": -34.0}
{"reaction": "N#CC1CCN(C(N)=O)C1 + water, O ⇌ ammonia, N + N#CC1CCN(C(=O)O)C1", "type": "hydrolysis of the C(=O)-N bond", "reaction_enthalpy_kcal_per_mol": -0.7}
{"reaction": "N#CC1CCN(C2CC2)C1 + hydrogen, [H][H] ⇌ CCCN1CCC(C#N)C1", "type": "opening of the three-membered ring with hydrogen", "reaction_enthalpy_kcal_per_mol": -35.1}
{"reaction": "N#CC1CCN(C2CC2)C1 + chlorine, ClCl ⇌ N#CC1CN(C2CC2)CC1Cl + hydrogen chloride, Cl", "type": "chlorination of a saturated carbon", "reaction_enthalpy_kcal_per_mol": -28.1}
{"reaction": "N#CC1CCN(C2CC2)C1 + methane, C ⇌ hydrogen cyanide, C#N + CC1CCN(C2CC2)C1", "type": "exchange of groups with methane", "reaction_enthalpy_kcal_per_mol": 9.5}
{"reaction": "N#CC1CCN(C2CC2)C1 + hydrogen, [H][H] ⇌ CC(C)N1CCC(C#N)C1", "type": "opening of the three-membered ring with hydrogen", "reaction_enthalpy_kcal_per_mol": -37.0}